Geometry (calculated, gas phase, Å, at the energy minimum):

N#CCCC(=O)/C=C\c1ccc(C(F)(F)F)cc1, C13H10F3NO:

Rotational constants (GHz): 0.728, 0.247, 0.204

28
N#CCCC(=O)/C=C\c1ccc(C(F)(F)F)cc1
C 2.5311 -0.5644 -1.3217
C -0.1027 -0.3567 2.7742
H -1.8163 -1.2680 -3.0400
C -1.4243 0.7154 -2.5550
C 0.1551 -1.1453 -2.1649
O 1.6355 0.3361 -3.2953
C 2.4402 -0.4747 0.0134
C 1.0165 -0.6912 2.0277
F -2.0543 0.7292 4.3910
C -2.2190 0.9429 3.0807
H -0.6159 -0.4685 -4.0607
C -0.9660 -0.5883 -3.0374
N -1.7721 1.7333 -2.1316
C 1.2618 -0.0766 0.7956
H 1.7018 -1.4438 2.3941
C 1.4445 -0.3589 -2.3189
C 0.3868 0.9166 0.3499
H 0.5867 1.4437 -0.5731
H -1.4128 2.0146 0.7242
F -3.2570 0.1869 2.6922
F -2.5856 2.2169 2.9252
H 0.3845 -2.1654 -2.4843
H 3.3336 -0.6905 0.5884
H -0.1400 -1.2045 -1.1194
H 3.4968 -0.7686 -1.7671
C -0.7376 1.2553 1.0911
H -0.2911 -0.8399 3.7214
C -0.9803 0.6143 2.3002

N=C(C[N+](=O)[O-])OCC=O, C4H6N2O4:

Rotational constants (GHz): 3.413, 0.687, 0.649

16
N=C(C[N+](=O)[O-])OCC=O
O -3.5705 -0.8295 0.2305
N -0.3140 1.2479 0.3978
N -2.7376 -0.2162 -0.4131
H -1.1532 1.7058 0.0572
C 2.5869 0.5068 -0.2419
H 2.5011 -0.9212 1.3346
O 2.2336 0.4355 -1.3889
H -1.1598 -0.8703 -1.6070
O -2.9154 0.8642 -0.9595
O 0.6850 -0.8091 0.4734
H 1.6398 0.5980 1.6653
H 3.4968 1.0586 0.0519
C -1.3859 -0.8210 -0.5444
C -0.3349 0.0147 0.1489
H -1.4319 -1.8121 -0.1102
C 1.8599 -0.1522 0.9053